## Calculated conformers (gas phase, atoms numbered as in the SMILES, hydrogens last, ±0.1 kcal/mol)

### C[S@](=O)[SiH2]OCCl

{"conformer": "1", "shape": "C1-S2-Si4-O5 61°; S2-Si4-O5-C6 73°; Si4-O5-C6-Cl7 79°", "energy_above_the_lowest_kcal_per_mol": 0.00}
{"conformer": "2", "shape": "C1-S2-Si4-O5 167°; S2-Si4-O5-C6 -72°; Si4-O5-C6-Cl7 -77°", "energy_above_the_lowest_kcal_per_mol": 0.13}
{"conformer": "3", "shape": "C1-S2-Si4-O5 -56°; S2-Si4-O5-C6 -73°; Si4-O5-C6-Cl7 67°", "energy_above_the_lowest_kcal_per_mol": 0.31}
{"conformer": "4", "shape": "C1-S2-Si4-O5 -78°; S2-Si4-O5-C6 79°; Si4-O5-C6-Cl7 -86°", "energy_above_the_lowest_kcal_per_mol": 1.25}

### CSCO[SiH2]C(C)C

{"conformer": "1", "shape": "C1-S2-C3-O4 -64°; S2-C3-O4-Si5 -52°; C3-O4-Si5-C6 -158°; O4-Si5-C6-C7 -177°", "energy_above_the_lowest_kcal_per_mol": 0.00}
{"conformer": "2", "shape": "C1-S2-C3-O4 -66°; S2-C3-O4-Si5 -83°; C3-O4-Si5-C6 78°; O4-Si5-C6-C7 53°", "energy_above_the_lowest_kcal_per_mol": 0.15}
{"conformer": "3", "shape": "C1-S2-C3-O4 67°; S2-C3-O4-Si5 77°; C3-O4-Si5-C6 -122°; O4-Si5-C6-C7 -56°", "energy_above_the_lowest_kcal_per_mol": 0.74}
{"conformer": "4", "shape": "C1-S2-C3-O4 -66°; S2-C3-O4-Si5 -178°; C3-O4-Si5-C6 -177°; O4-Si5-C6-C7 -180°", "energy_above_the_lowest_kcal_per_mol": 1.72}
{"conformer": "5", "shape": "C1-S2-C3-O4 65°; S2-C3-O4-Si5 178°; C3-O4-Si5-C6 178°; O4-Si5-C6-C7 -62°", "energy_above_the_lowest_kcal_per_mol": 1.72}